# Computed bond strengths (isolated molecules, 298.15 K, ±0.6 kcal/mol)

## C#CCN(C)C=Cc1ccc(F)cc1

bond: radicals formed | bond dissociation enthalpy (kcal/mol)
- C-H: [C]#CCN(C)C=Cc1ccc(F)cc1 + hydrogen atom, [H] | 132.5
- C-F: C#CCN(C)C=Cc1cc[c]cc1 + fluorine atom, [F] | 126.7
- C-C: [CH]=CN(C)CC#C + Fc1cc[c]cc1 | 118.9
- C-H: C#CCN(C)C=Cc1c[c]c(F)cc1 + hydrogen atom, [H] | 114.8
- C-C: [C]#C + [CH2]N(C)C=Cc1ccc(F)cc1 | 113.7
- C-H: C#CCN(C)C=Cc1[c]cc(F)cc1 + hydrogen atom, [H] | 111.9
- C-H: C#CCN(C)[C]=Cc1ccc(F)cc1 + hydrogen atom, [H] | 106.9
- C-H: C#CCN(C)C=[C]c1ccc(F)cc1 + hydrogen atom, [H] | 105.5
- C-N: C#CC[N]C + [CH]=Cc1ccc(F)cc1 | 97.3
- C-H: C#CCN([CH2])C=Cc1ccc(F)cc1 + hydrogen atom, [H] | 92.3
- C-H: C#C[CH]N(C)C=Cc1ccc(F)cc1 + hydrogen atom, [H] | 79.3
- C-N: C#CC[N]C=Cc1ccc(F)cc1 + methyl radical, [CH3] | 63.9
- C-N: C#C[CH2] + C[N]C=Cc1ccc(F)cc1 | 52.1

## C#CCN(C)C=Cc1ccc(OC)cc1

- C-H: [C]#CCN(C)C=Cc1ccc(OC)cc1 + hydrogen atom, [H] | 132.1
- C-C: [CH]=CN(C)CC#C + COc1cc[c]cc1 | 118.7
- C-C: [C]#C + [CH2]N(C)C=Cc1ccc(OC)cc1 | 113.6
- C-H: C#CCN(C)C=Cc1c[c]c(OC)cc1 + hydrogen atom, [H] | 112.3
- C-H: C#CCN(C)C=Cc1[c]cc(OC)cc1 + hydrogen atom, [H] | 111.5
- C-H: C#CCN(C)[C]=Cc1ccc(OC)cc1 + hydrogen atom, [H] | 106.6
- C-H: C#CCN(C)C=[C]c1ccc(OC)cc1 + hydrogen atom, [H] | 104.8
- C-O: C#CCN(C)C=Cc1cc[c]cc1 + methoxy radical, C[O] | 101.6
- C-H: C#CCN(C)C=Cc1ccc(O[CH2])cc1 + hydrogen atom, [H] | 97.2
- C-N: C#CC[N]C + [CH]=Cc1ccc(OC)cc1 | 96.7
- C-H: C#CCN([CH2])C=Cc1ccc(OC)cc1 + hydrogen atom, [H] | 92.1
- C-H: C#C[CH]N(C)C=Cc1ccc(OC)cc1 + hydrogen atom, [H] | 79.0
- C-N: C#CC[N]C=Cc1ccc(OC)cc1 + methyl radical, [CH3] | 63.9
- C-O: C#CCN(C)C=Cc1ccc([O])cc1 + methyl radical, [CH3] | 58.1
- C-N: C#C[CH2] + C[N]C=Cc1ccc(OC)cc1 | 51.2

## C=C(C)CN(C)C=COC

- C-H: [CH]=C(C)CN(C)C=COC + hydrogen atom, [H] | 112.0
- C-H: C=C(C)CN(C)C=[C]OC + hydrogen atom, [H] | 107.3
- C-H: C=C(C)CN(C)[C]=COC + hydrogen atom, [H] | 102.2
- C-C: C=[C]CN(C)C=COC + methyl radical, [CH3] | 100.0
- C-O: [CH]=CN(C)CC(=C)C + methoxy radical, C[O] | 97.0
- C-H: [CH2]OC=CN(C)CC(=C)C + hydrogen atom, [H] | 96.6
- C-N: C=C(C)C[N]C + [CH]=COC | 91.1
- C-H: [CH2]N(C=COC)CC(=C)C + hydrogen atom, [H] | 90.6
- C-H: [CH2]C(=C)CN(C)C=COC + hydrogen atom, [H] | 89.4
- C-C: C=[C]C + [CH2]N(C)C=COC | 89.0
- C-H: C=C(C)[CH]N(C)C=COC + hydrogen atom, [H] | 81.9
- C-N: C=C(C)C[N]C=COC + methyl radical, [CH3] | 62.3
- C-N: [CH2]C(=C)C + C[N]C=COC | 49.8
- C-O: C=C(C)CN(C)C=C[O] + methyl radical, [CH3] | 44.7